# Computed bond dissociation enthalpies of CC(=O)OC(CF)C1CCC1 (gas phase, 298.15 K, machine-learned potential, ±2 kJ/mol)

bond	radicals formed	bond dissociation enthalpy (kJ/mol)
C-F	[CH2]C(OC(C)=O)C1CCC1 + [F]	471
C-H	CC(=O)OC(CF)C1[CH]CC1 + [H]	422
C-O	C[C]=O + [O]C(CF)C1CCC1	422
C-H	CC(=O)OC(CF)C1C[CH]C1 + [H]	421
C-H	CC(=O)OC([CH]F)C1CCC1 + [H]	420
C-H	CC(=O)OC(CF)[C]1CCC1 + [H]	416
C-H	[CH2]C(=O)OC(CF)C1CCC1 + [H]	412
C-H	CC(=O)O[C](CF)C1CCC1 + [H]	412
C-C	[CH3] + O=[C]OC(CF)C1CCC1	396
C-C	CC(=O)O[CH]CF + [CH]1CCC1	377
C-C	CC(=O)O[CH]C1CCC1 + [CH2]F	374
C-O	CC([O])=O + FC[CH]C1CCC1	373